# Heats of reaction, calculated (gas phase, 298.15 K, ±0.7 kcal/mol)

reaction	type	heat of reaction (kcal/mol)
O=CCC(N=O)c1cccs1 + methane (C) ⇌ formaldehyde (C=O) + CCC(N=O)c1cccs1	exchange of groups with methane	9.7
O=CCC(N=O)c1cccs1 + chlorine (ClCl) ⇌ O=CCC(Cl)(N=O)c1cccs1 + hydrogen chloride (Cl)	chlorination of a saturated carbon	-26.7
O=CCC(N=O)c1ccncc1 + methane (C) ⇌ formaldehyde (C=O) + CCC(N=O)c1ccncc1	exchange of groups with methane	9.6
O=CCC(N=O)c1ccncc1 + hydrogen ([H][H]) ⇌ O=NC(CCO)c1ccncc1	hydrogenation of the C=O bond	-18.0
O=CCCN=O + chlorine (ClCl) ⇌ O=CC(Cl)CN=O + hydrogen chloride (Cl)	chlorination of a saturated carbon	-25.5
O=CCCN=O + hydrogen ([H][H]) ⇌ O=NCCCO	hydrogenation of the C=O bond	-16.3